**Calculated enthalpies of isomers of C11H11NO2 (isolated molecules, 298.15 K, ±3 kJ/mol)**

isomer                         enthalpy above the lowest of these (kJ/mol)
OCc1nc(Cc2ccccc2)co1           0
Cc1ccc(CC=C=C[N+](=O)[O-])cc1  365
CO[C@@H](O)/C=C/c1ccc(C#N)cc1  59
C=C(/C=C/C(N)=O)Oc1ccccc1      22
COc1cc(-c2ccc(C)cc2)no1        115
COc1c[nH]c(Oc2ccccc2)c1        85